## Calculated vibrations of C=C/N=C\C=C\N(C)C, C7H12N2 (isolated molecules, harmonic)

Harmonic vibrations (cm^-1): 32, 57, 98, 122, 167, 202, 217, 244, 318, 327, 391, 450, 475, 573, 699, 740, 820, 878, 910, 931, 934, 980, 990, 1090, 1126, 1130, 1137, 1168, 1189, 1244, 1320, 1352, 1360, 1409, 1421, 1452, 1455, 1476, 1493, 1498, 1517, 1532, 1635, 1659, 1683, 2995, 3000, 3089, 3090, 3092, 3119, 3136, 3139, 3157, 3162, 3224, 3260
Zero-point energy: 474.7 kJ/mol
Entropy at 298.15 K (vibrations below 60 cm^-1 counted as 60): 424.9 J/(mol K)
Rotational constants (GHz): 5.016, 0.595, 0.538